# Conformers, computed (isolated molecules, atoms numbered as in the SMILES, hydrogens last, machine-learned potential, ±0.4 kJ/mol)

## CP(C)[C@@H](Br)[C@H](F)Oc1nnon1

| conformer | shape | relative energy (kJ/mol) |
| --- | --- | --- |
| 1 | C1-P2-C4-Br5 61°; P2-C4-C6-F7 65°; C4-C6-O8-C9 -166°; C6-O8-C9-N10 -179° | 0.0 |
| 2 | C1-P2-C4-Br5 58°; P2-C4-C6-F7 -68°; C4-C6-O8-C9 -167°; C6-O8-C9-N10 9° | 4.7 |
| 3 | C1-P2-C4-Br5 156°; P2-C4-C6-F7 176°; C4-C6-O8-C9 -165°; C6-O8-C9-N10 178° | 5.4 |
| 4 | C1-P2-C4-Br5 52°; P2-C4-C6-F7 175°; C4-C6-O8-C9 -163°; C6-O8-C9-N10 -176° | 5.5 |
| 5 | C1-P2-C4-Br5 -46°; P2-C4-C6-F7 174°; C4-C6-O8-C9 -111°; C6-O8-C9-N10 6° | 8.5 |

## CP(C)[C@@H](Br)Cn1nnc(Cl)n1

| conformer | shape | relative energy (kJ/mol) |
| --- | --- | --- |
| 1 | C1-P2-C4-Br5 52°; P2-C4-C6-N7 171°; C4-C6-N7-N8 120° | 0.0 |
| 2 | C1-P2-C4-Br5 50°; P2-C4-C6-N7 52°; C4-C6-N7-N8 -109° | 0.4 |
| 3 | C1-P2-C4-Br5 49°; P2-C4-C6-N7 51°; C4-C6-N7-N8 72° | 2.3 |
| 4 | C1-P2-C4-Br5 -51°; P2-C4-C6-N7 171°; C4-C6-N7-N8 -59° | 2.9 |
| 5 | C1-P2-C4-Br5 165°; P2-C4-C6-N7 69°; C4-C6-N7-N8 -117° | 4.5 |

## CP(C)[C@@H](Br)S(=O)(=O)c1cnsc1[N+](=O)[O-]

| conformer | shape | relative energy (kJ/mol) |
| --- | --- | --- |
| 1 | C1-P2-C4-Br5 -41°; P2-C4-S6-O7 71°; C4-S6-C9-C10 116°; S12-C13-N14-O15 15° | 0.0 |
| 2 | C1-P2-C4-Br5 62°; P2-C4-S6-O7 172°; C4-S6-C9-C10 -114°; S12-C13-N14-O15 162° | 2.5 |
| 3 | C1-P2-C4-Br5 171°; P2-C4-S6-O7 61°; C4-S6-C9-C10 113°; S12-C13-N14-O15 19° | 3.0 |
| 4 | C1-P2-C4-Br5 76°; P2-C4-S6-O7 82°; C4-S6-C9-C10 117°; S12-C13-N14-O15 -164° | 6.4 |
| 5 | C1-P2-C4-Br5 -44°; P2-C4-S6-O7 167°; C4-S6-C9-C10 94°; S12-C13-N14-O15 3° | 13.5 |

## CP(C)[C@@H](C#N)c1nsc(F)n1

| conformer | shape | relative energy (kJ/mol) |
| --- | --- | --- |
| 1 | C1-P2-C4-C5 57°; P2-C4-C7-N8 109° | 0.0 |
| 2 | C1-P2-C4-C5 55°; P2-C4-C7-N8 -89° | 0.9 |
| 3 | C1-P2-C4-C5 -61°; P2-C4-C7-N8 100° | 4.6 |
| 4 | C1-P2-C4-C5 -163°; P2-C4-C7-N8 -86° | 5.0 |
| 5 | C1-P2-C4-C5 64°; P2-C4-C7-N8 104° | 7.4 |

## CP(C)[C@@H](C(=O)O)C(=O)n1cnc(Br)n1

| conformer | shape | relative energy (kJ/mol) |
| --- | --- | --- |
| 1 | C1-P2-C4-C5 -45°; P2-C4-C5-O6 91°; C4-C5-O7-H23 180°; P2-C4-C8-O9 -12°; C4-C8-N10-C11 176° | 0.0 |
| 2 | C1-P2-C4-C5 -41°; P2-C4-C5-O6 93°; C4-C5-O7-H23 -180°; P2-C4-C8-O9 -14°; C4-C8-N10-C11 177° | 0.1 |
| 3 | C1-P2-C4-C5 -176°; P2-C4-C5-O6 -4°; C4-C5-O7-H23 -180°; P2-C4-C8-O9 88°; C4-C8-N10-C11 175° | 5.9 |
| 4 | C1-P2-C4-C5 178°; P2-C4-C5-O6 100°; C4-C5-O7-H23 180°; P2-C4-C8-O9 -11°; C4-C8-N10-C11 175° | 6.5 |
| 5 | C1-P2-C4-C5 -66°; P2-C4-C5-O6 105°; C4-C5-O7-H23 179°; P2-C4-C8-O9 -16°; C4-C8-N10-C11 176° | 7.2 |

## CP(C)[C@@H](C(=O)c1n[nH]c([N+](=O)[O-])c1C(=O)O)c1ncsn1

| conformer | shape | relative energy (kJ/mol) |
| --- | --- | --- |
| 1 | C1-P2-C4-C5 -80°; P2-C4-C5-O6 13°; C4-C5-C7-N8 4°; N9-C10-N11-O12 -177°; C10-C14-C15-O16 81° | 0.0 |
| 2 | C1-P2-C4-C5 -84°; P2-C4-C5-O6 21°; C4-C5-C7-N8 -2°; N9-C10-N11-O12 -147°; C10-C14-C15-O16 15°; hydrogen bond O17-H···O6 1.68 Å | 0.6 |
| 3 | C1-P2-C4-C5 -166°; P2-C4-C5-O6 100°; C4-C5-C7-N8 -16°; N9-C10-N11-O12 -5°; C10-C14-C15-O16 -72° | 2.8 |
| 4 | C1-P2-C4-C5 -176°; P2-C4-C5-O6 87°; C4-C5-C7-N8 2°; N9-C10-N11-O12 147°; C10-C14-C15-O16 -15°; hydrogen bond O17-H···O6 1.66 Å | 5.6 |
| 5 | C1-P2-C4-C5 65°; P2-C4-C5-O6 13°; C4-C5-C7-N8 -4°; N9-C10-N11-O12 30°; C10-C14-C15-O16 15°; hydrogen bond O17-H···O6 1.68 Å | 6.0 |